Bond dissociation enthalpies, computed (isolated molecules, 298.15 K, some bonds left out, ±0.6 kcal/mol):

Cc1ccc(C(=O)Nc2cnc(P(C)C)c(OC(F)(F)F)c2N)s1

| bond | radicals formed | bond dissociation enthalpy (kcal/mol) |
| --- | --- | --- |
| C-O | Cc1ccc(C(=O)Nc2cnc(P(C)C)c([O])c2N)s1 + F[C](F)F | 71.2 |
| C-P | C[P]c1ncc(NC(=O)c2ccc(C)s2)c(N)c1OC(F)(F)F + [CH3] | 71.3 |
| C-N | Cc1ccc([C]=O)s1 + CP(C)c1ncc([NH])c(N)c1OC(F)(F)F | 77.0 |
| C-P | Cc1ccc(C(=O)Nc2cn[c]c(OC(F)(F)F)c2N)s1 + C[P]C | 81.3 |
| C-H | [CH2]c1ccc(C(=O)Nc2cnc(P(C)C)c(OC(F)(F)F)c2N)s1 + [H] | 86.1 |
| N-H | Cc1ccc(C(=O)Nc2cnc(P(C)C)c(OC(F)(F)F)c2[NH])s1 + [H] | 90.4 |
| N-H | Cc1ccc(C(=O)[N]c2cnc(P(C)C)c(OC(F)(F)F)c2N)s1 + [H] | 91.4 |
| C-H | [CH2]P(C)c1ncc(NC(=O)c2ccc(C)s2)c(N)c1OC(F)(F)F + [H] | 98.4 |
| C-H | Cc1ccc(C(=O)Nc2[c]nc(P(C)C)c(OC(F)(F)F)c2N)s1 + [H] | 106.4 |
| C-C | Cc1cc[c]s1 + CP(C)c1ncc(N[C]=O)c(N)c1OC(F)(F)F | 108.7 |
| C-C | [CH3] + CP(C)c1ncc(NC(=O)c2cc[c]s2)c(N)c1OC(F)(F)F | 108.8 |
| C-O | Cc1ccc(C(=O)Nc2cnc(P(C)C)[c]c2N)s1 + [O]C(F)(F)F | 108.9 |
| C-N | Cc1ccc(C(=O)Nc2[c]c(OC(F)(F)F)c(P(C)C)nc2)s1 + [NH2] | 109.5 |
| C-N | Cc1ccc(C([NH])=O)s1 + CP(C)c1nc[c]c(N)c1OC(F)(F)F | 110.1 |
| C-H | Cc1c[c]c(C(=O)Nc2cnc(P(C)C)c(OC(F)(F)F)c2N)s1 + [H] | 114.1 |
| C-H | Cc1[c]cc(C(=O)Nc2cnc(P(C)C)c(OC(F)(F)F)c2N)s1 + [H] | 115.6 |
| C-F | Cc1ccc(C(=O)Nc2cnc(P(C)C)c(O[C](F)F)c2N)s1 + [F] | 127.4 |

Cc1ccc(C(=O)Oc2ccccc2)cc1

| bond | radicals formed | bond dissociation enthalpy (kcal/mol) |
| --- | --- | --- |
| C-O | Cc1ccc([C]=O)cc1 + [O]c1ccccc1 | 76.5 |
| C-H | [CH2]c1ccc(C(=O)Oc2ccccc2)cc1 + [H] | 94.9 |
| C-O | Cc1ccc(C([O])=O)cc1 + [c]1ccccc1 | 100.1 |
| C-C | [CH3] + O=C(Oc1ccccc1)c1cc[c]cc1 | 103.7 |
| C-H | Cc1[c]cc(C(=O)Oc2ccccc2)cc1 + [H] | 112.8 |
| C-H | Cc1ccc(C(=O)Oc2c[c]ccc2)cc1 + [H] | 112.9 |
| C-H | Cc1ccc(C(=O)Oc2cc[c]cc2)cc1 + [H] | 113.3 |
| C-H | Cc1c[c]c(C(=O)Oc2ccccc2)cc1 + [H] | 113.5 |
| C-H | Cc1ccc(C(=O)Oc2[c]cccc2)cc1 + [H] | 113.8 |

Cc1ccc(C(C)C)c2[nH]cc(Br)c12

| bond | radicals formed | bond dissociation enthalpy (kcal/mol) |
| --- | --- | --- |
| C-C | C[CH]c1ccc(C)c2c(Br)c[nH]c12 + [CH3] | 74.8 |
| N-H | Cc1ccc(C(C)C)c2c1C(Br)=C[N]2 + [H] | 86.4 |
| C-Br | Cc1ccc(C(C)C)c2[nH]c[c]c12 + [Br] | 86.5 |
| C-H | [CH2]c1ccc(C(C)C)c2[nH]cc(Br)c12 + [H] | 88.3 |
| C-H | [CH2]C(C)c1ccc(C)c2c(Br)c[nH]c12 + [H] | 99.9 |
| C-C | Cc1cc[c]c2[nH]cc(Br)c12 + C[CH]C | 101.5 |
| C-C | [CH3] + CC(C)c1cc[c]c2c(Br)c[nH]c12 | 104.3 |
| C-H | Cc1c[c]c(C(C)C)c2[nH]cc(Br)c12 + [H] | 112.3 |
| C-H | Cc1[c]cc(C(C)C)c2[nH]cc(Br)c12 + [H] | 112.9 |

Cc1ccc(C(C)c2cccc3ccnnc23)cn1

| bond | radicals formed | bond dissociation enthalpy (kcal/mol) |
| --- | --- | --- |
| C-C | Cc1ccc([CH]c2cccc3ccnnc23)cn1 + [CH3] | 71.1 |
| C-H | C[C](c1ccc(C)nc1)c1cccc2ccnnc12 + [H] | 84.7 |
| C-H | [CH2]c1ccc(C(C)c2cccc3ccnnc23)cn1 + [H] | 90.6 |
| C-C | C[CH]c1ccc(C)nc1 + [c]1cccc2ccnnc12 | 92.7 |
| C-C | [CH3] + CC(c1cc[c]nc1)c1cccc2ccnnc12 | 100.0 |
| C-H | [CH2]C(c1ccc(C)nc1)c1cccc2ccnnc12 + [H] | 101.3 |
| C-H | Cc1ccc(C(C)c2cccc3ccnnc23)[c]n1 + [H] | 105.5 |
| C-H | Cc1ccc(C(C)c2cccc3c[c]nnc23)cn1 + [H] | 110.6 |
| C-H | Cc1ccc(C(C)c2cccc3[c]cnnc23)cn1 + [H] | 111.3 |
| C-H | Cc1ccc(C(C)c2[c]ccc3ccnnc23)cn1 + [H] | 112.2 |
| C-H | Cc1[c]cc(C(C)c2cccc3ccnnc23)cn1 + [H] | 112.4 |
| C-H | Cc1ccc(C(C)c2c[c]cc3ccnnc23)cn1 + [H] | 112.7 |
| C-H | Cc1ccc(C(C)c2cc[c]c3ccnnc23)cn1 + [H] | 113.5 |

Cc1ccc(C(Nc2ncns2)C(F)F)cc1C(=O)OC(N)=O

| bond | radicals formed | bond dissociation enthalpy (kcal/mol) |
| --- | --- | --- |
| C-N | Cc1ccc([CH]C(F)F)cc1C(=O)OC(N)=O + [NH]c1ncns1 | 66.9 |
| C-C | Cc1ccc([CH]Nc2ncns2)cc1C(=O)OC(N)=O + F[CH]F | 75.4 |
| C-H | Cc1ccc([C](Nc2ncns2)C(F)F)cc1C(=O)OC(N)=O + [H] | 86.5 |
| C-H | [CH2]c1ccc(C(Nc2ncns2)C(F)F)cc1C(=O)OC(N)=O + [H] | 90.3 |
| C-O | Cc1ccc(C(Nc2ncns2)C(F)F)cc1C([O])=O + N[C]=O | 91.6 |
| C-O | Cc1ccc(C(Nc2ncns2)C(F)F)cc1[C]=O + NC([O])=O | 91.6 |
| N-H | Cc1ccc(C([N]c2ncns2)C(F)F)cc1C(=O)OC(N)=O + [H] | 92.2 |
| C-C | Cc1cc[c]cc1C(=O)OC(N)=O + FC(F)[CH]Nc1ncns1 | 95.4 |
| C-H | Cc1ccc(C(Nc2ncns2)[C](F)F)cc1C(=O)OC(N)=O + [H] | 103.3 |
| C-N | Cc1ccc(C(Nc2ncns2)C(F)F)cc1C(=O)O[C]=O + [NH2] | 103.9 |
| C-C | Cc1[c]cc(C(Nc2ncns2)C(F)F)cc1 + NC(=O)O[C]=O | 104.2 |
| C-C | [CH3] + NC(=O)OC(=O)c1[c]ccc(C(Nc2ncns2)C(F)F)c1 | 104.5 |
| C-N | Cc1ccc(C([NH])C(F)F)cc1C(=O)OC(N)=O + [c]1ncns1 | 106.6 |
| C-H | Cc1ccc(C(Nc2ncns2)C(F)F)[c]c1C(=O)OC(N)=O + [H] | 112.1 |
| C-H | Cc1ccc(C(Nc2n[c]ns2)C(F)F)cc1C(=O)OC(N)=O + [H] | 112.5 |
| C-H | Cc1c[c]c(C(Nc2ncns2)C(F)F)cc1C(=O)OC(N)=O + [H] | 113.2 |
| C-H | Cc1[c]cc(C(Nc2ncns2)C(F)F)cc1C(=O)OC(N)=O + [H] | 113.3 |
| N-H | Cc1ccc(C(Nc2ncns2)C(F)F)cc1C(=O)OC([NH])=O + [H] | 114.1 |
| C-F | Cc1ccc(C([CH]F)Nc2ncns2)cc1C(=O)OC(N)=O + [F] | 120.3 |

Cc1ccc(C)c(Br)c1

| bond | radicals formed | bond dissociation enthalpy (kcal/mol) |
| --- | --- | --- |
| C-Br | Cc1[c]cc(C)cc1 + [Br] | 82.9 |
| C-H | [CH2]c1ccc(C)c(Br)c1 + [H] | 89.6 |
| C-H | [CH2]c1ccc(C)cc1Br + [H] | 90.1 |
| C-C | [CH3] + Cc1cc[c]cc1Br | 103.6 |
| C-C | Cc1cc[c]c(Br)c1 + [CH3] | 105.5 |
| C-H | Cc1c[c]c(C)c(Br)c1 + [H] | 112.3 |
| C-H | Cc1[c]cc(C)c(Br)c1 + [H] | 113.0 |
| C-H | Cc1[c]c(Br)c(C)cc1 + [H] | 113.5 |

Cc1ccc(C=CNCOc2nnsn2)c(C)c1

| bond | radicals formed | bond dissociation enthalpy (kcal/mol) |
| --- | --- | --- |
| C-N | Cc1ccc(C=C[NH])c(C)c1 + [CH2]Oc1nnsn1 | 72.1 |
| N-H | Cc1ccc(C=C[N]COc2nnsn2)c(C)c1 + [H] | 86.0 |
| C-H | [CH2]c1ccc(C=CNCOc2nnsn2)c(C)c1 + [H] | 89.1 |
| C-H | [CH2]c1cc(C)ccc1C=CNCOc1nnsn1 + [H] | 89.6 |
| C-H | Cc1ccc(C=CN[CH]Oc2nnsn2)c(C)c1 + [H] | 98.9 |
| C-C | [CH3] + Cc1c[c]ccc1C=CNCOc1nnsn1 | 103.7 |
| C-H | Cc1ccc([C]=CNCOc2nnsn2)c(C)c1 + [H] | 103.8 |
| C-C | Cc1c[c]c(C=CNCOc2nnsn2)cc1 + [CH3] | 104.5 |
| C-N | [CH]=Cc1ccc(C)cc1C + [NH]COc1nnsn1 | 104.7 |
| C-H | Cc1ccc(C=[C]NCOc2nnsn2)c(C)c1 + [H] | 108.6 |
| C-H | Cc1c[c]c(C=CNCOc2nnsn2)c(C)c1 + [H] | 110.6 |
| C-H | Cc1[c]c(C)c(C=CNCOc2nnsn2)cc1 + [H] | 112.2 |
| C-O | Cc1ccc(C=CNC[O])c(C)c1 + [c]1nnsn1 | 112.7 |
| C-H | Cc1[c]cc(C=CNCOc2nnsn2)c(C)c1 + [H] | 112.8 |
| C-C | Cc1[c]ccc(C)c1 + [CH]=CNCOc1nnsn1 | 119.8 |

Cc1ccc(C=NO)[nH]1

| bond | radicals formed | bond dissociation enthalpy (kcal/mol) |
| --- | --- | --- |
| N-O | Cc1ccc(C=[N])[nH]1 + [OH] | 64.2 |
| O-H | Cc1ccc(C=N[O])[nH]1 + [H] | 84.6 |
| C-H | [CH2]c1ccc(C=NO)[nH]1 + [H] | 86.1 |
| N-H | CC1=CC=C(C=NO)[N]1 + [H] | 89.8 |
| C-H | Cc1ccc([C]=NO)[nH]1 + [H] | 106.6 |
| C-C | [CH3] + ON=Cc1cc[c][nH]1 | 111.4 |
| C-H | Cc1c[c]c(C=NO)[nH]1 + [H] | 119.4 |
| C-H | Cc1[c]cc(C=NO)[nH]1 + [H] | 119.6 |
| C-C | Cc1cc[c][nH]1 + [CH]=NO | 124.1 |